## Computed conformers (gas phase, atoms numbered as in the SMILES, hydrogens last, ±0.4 kJ/mol)

### C[C@@H]1S[C@H](NC(=O)Nc2[nH]ccc2CCO)[C@@]2(F)SC[C@]12C

conformer: shape, ΔE (kJ/mol)
- 1: S3-C4-N5-C6 89°; C4-N5-C6-O7 12°; N5-C6-N8-C9 -174°; C6-N8-C9-N10 7°; C12-C13-C14-C15 102°; hydrogen bond N8-H···O16 2.17 Å; hydrogen bond N10-H···O7 2.05 Å, 0.0
- 2: S3-C4-N5-C6 164°; C4-N5-C6-O7 -9°; N5-C6-N8-C9 177°; C6-N8-C9-N10 -7°; C12-C13-C14-C15 -110°; hydrogen bond N8-H···O16 1.95 Å; hydrogen bond N10-H···O7 2.05 Å, 2.7
- 3: S3-C4-N5-C6 177°; C4-N5-C6-O7 165°; N5-C6-N8-C9 -176°; C6-N8-C9-N10 9°; C12-C13-C14-C15 130°; hydrogen bond N8-H···O16 1.87 Å; hydrogen bond N10-H···O7 2.00 Å, 3.8

### C[C@@H]1S[C@@](O)(C#N)[C@](CCO)(Oc2nn[nH]n2)[C@@]1(F)C(C)(C)C

- 1: S3-C4-O5-H28 -64°; C4-C8-C9-C10 -83°; C8-C9-C10-O11 -74°; C9-C10-O11-H33 106°; C4-C8-O12-C13 35°; hydrogen bond O11-H···N14 2.13 Å, 0.0
- 2: S3-C4-O5-H28 -66°; C4-C8-C9-C10 -60°; C8-C9-C10-O11 -179°; C9-C10-O11-H33 -78°; C4-C8-O12-C13 172°, 5.9
- 3: S3-C4-O5-H28 -57°; C4-C8-C9-C10 -93°; C8-C9-C10-O11 -90°; C9-C10-O11-H33 162°; C4-C8-O12-C13 -44°, 8.4
- 4: S3-C4-O5-H28 -64°; C4-C8-C9-C10 57°; C8-C9-C10-O11 -169°; C9-C10-O11-H33 -62°; C4-C8-O12-C13 52°, 10.4
- 5: S3-C4-O5-H28 -64°; C4-C8-C9-C10 -146°; C8-C9-C10-O11 -164°; C9-C10-O11-H33 -163°; C4-C8-O12-C13 52°, 10.9

### C[C@@H]1S[C@](O)(C#N)[C@@](CCO)(Oc2nn[nH]n2)[C@]1(F)C(C)(C)C

- 1: S3-C4-O5-H28 62°; C4-C8-C9-C10 102°; C8-C9-C10-O11 76°; C9-C10-O11-H33 -71°; C4-C8-O12-C13 -15°, 0.0
- 2: S3-C4-O5-H28 65°; C4-C8-C9-C10 133°; C8-C9-C10-O11 163°; C9-C10-O11-H33 75°; C4-C8-O12-C13 -46°, 7.2
- 3: S3-C4-O5-H28 63°; C4-C8-C9-C10 66°; C8-C9-C10-O11 -81°; C9-C10-O11-H33 75°; C4-C8-O12-C13 178°; hydrogen bond O11-H···O5 1.99 Å, 11.2
- 4: S3-C4-O5-H28 65°; C4-C8-C9-C10 -52°; C8-C9-C10-O11 -111°; C9-C10-O11-H33 -167°; C4-C8-O12-C13 -51°, 15.0
- 5: S3-C4-O5-H28 -162°; C4-C8-C9-C10 89°; C8-C9-C10-O11 74°; C9-C10-O11-H33 66°; C4-C8-O12-C13 -51°; hydrogen bond O5-H···N14 1.97 Å, 20.3

### C[C@@H]1S[C@](O)(C#N)[C@](CCO)(Oc2nn[nH]n2)[C@@]1(F)C(C)(C)C

- 1: S3-C4-O5-H28 -167°; C4-C8-C9-C10 -60°; C8-C9-C10-O11 83°; C9-C10-O11-H33 -137°; C4-C8-O12-C13 171°; hydrogen bond O5-H···O11 1.86 Å, 0.0
- 2: S3-C4-O5-H28 -177°; C4-C8-C9-C10 47°; C8-C9-C10-O11 92°; C9-C10-O11-H33 -179°; C4-C8-O12-C13 61°; hydrogen bond O5-H···N14 1.88 Å, 6.2
- 3: S3-C4-O5-H28 -180°; C4-C8-C9-C10 58°; C8-C9-C10-O11 174°; C9-C10-O11-H33 -71°; C4-C8-O12-C13 65°; hydrogen bond O5-H···N14 1.86 Å, 13.2
- 4: S3-C4-O5-H28 -170°; C4-C8-C9-C10 -46°; C8-C9-C10-O11 89°; C9-C10-O11-H33 -69°; C4-C8-O12-C13 76°; hydrogen bond O5-H···N17 2.00 Å; hydrogen bond O11-H···O5 1.94 Å, 20.6
- 5: S3-C4-O5-H28 -39°; C4-C8-C9-C10 -169°; C8-C9-C10-O11 142°; C9-C10-O11-H33 -68°; C4-C8-O12-C13 72°; hydrogen bond O11-H···N14 2.20 Å, 25.5

### C[C@@H]1S[C@@H]([Si](C)(C)CC(C)(C)C)[C@H](NN)C[C@@H]1NO

- 1: S3-C4-Si5-C6 87°; C4-Si5-C8-C9 161°; Si5-C8-C9-C10 49°; C4-C13-N14-N15 174°; C13-N14-N15-H44 91°; C1 on C2 axial; Si5 on C4 equatorial; N14 on C13 equatorial; N18 on C17 equatorial, 0.0
- 2: S3-C4-Si5-C6 -37°; C4-Si5-C8-C9 169°; Si5-C8-C9-C10 -73°; C4-C13-N14-N15 171°; C13-N14-N15-H44 -85°; C1 on C2 axial; Si5 on C4 equatorial; N14 on C13 equatorial; N18 on C17 equatorial, 2.4
- 3: S3-C4-Si5-C6 170°; C4-Si5-C8-C9 -163°; Si5-C8-C9-C10 74°; C4-C13-N14-N15 156°; C13-N14-N15-H44 161°, 9.5
- 4: S3-C4-Si5-C6 -40°; C4-Si5-C8-C9 -166°; Si5-C8-C9-C10 -168°; C4-C13-N14-N15 175°; C13-N14-N15-H44 91°; C1 on C2 axial; Si5 on C4 equatorial; N14 on C13 equatorial; N18 on C17 equatorial, 10.1
- 5: S3-C4-Si5-C6 -52°; C4-Si5-C8-C9 84°; Si5-C8-C9-C10 -48°; C4-C13-N14-N15 -171°; C13-N14-N15-H44 -39°, 16.3

### C[C@@H]1S[C@H]([Si](C)(C)CC(C)(C)C)[C@@H](NN)C[C@H]1NO

- 1: S3-C4-Si5-C6 161°; C4-Si5-C8-C9 77°; Si5-C8-C9-C10 -164°; C4-C13-N14-N15 70°; C13-N14-N15-H44 -86°; C1 on C2 equatorial; Si5 on C4 equatorial; N14 on C13 equatorial; N18 on C17 equatorial, 0.0
- 2: S3-C4-Si5-C6 150°; C4-Si5-C8-C9 71°; Si5-C8-C9-C10 171°; C4-C13-N14-N15 -170°; C13-N14-N15-H44 -33°; C1 on C2 equatorial; Si5 on C4 equatorial; N14 on C13 equatorial; N18 on C17 equatorial, 4.1
- 3: S3-C4-Si5-C6 -82°; C4-Si5-C8-C9 -160°; Si5-C8-C9-C10 74°; C4-C13-N14-N15 69°; C13-N14-N15-H44 93°; C1 on C2 equatorial; Si5 on C4 equatorial; N14 on C13 equatorial; N18 on C17 equatorial, 5.0
- 4: S3-C4-Si5-C6 -86°; C4-Si5-C8-C9 165°; Si5-C8-C9-C10 -75°; C4-C13-N14-N15 -169°; C13-N14-N15-H44 -32°; C1 on C2 equatorial; Si5 on C4 equatorial; N14 on C13 equatorial; N18 on C17 equatorial, 6.6
- 5: S3-C4-Si5-C6 150°; C4-Si5-C8-C9 87°; Si5-C8-C9-C10 -57°; C4-C13-N14-N15 59°; C13-N14-N15-H44 147°; C1 on C2 equatorial; Si5 on C4 equatorial; N14 on C13 equatorial; N18 on C17 equatorial, 8.3